Bonds broken and formed, computed (isolated molecules, 298.15 K, bond dissociation enthalpies in kJ/mol, machine-learned potential, ±2 kJ/mol):

CSC1=CC(=O)C=CC1=O + S -> CS + O=C1C=CC(=O)C(S)=C1
Broken: C-S in CSC1=CC(=O)C=CC1=O 298.5, S-H in S 380.5
Formed: C-S in CS 311.1, S-H in O=C1C=CC(=O)C(S)=C1 369.8
ΔH = 679.0 - 680.9 = -1.9 kJ/mol